Calculated conformers (gas phase, atoms numbered as in the SMILES, hydrogens last, ±0.1 kcal/mol)

N#Cc1nc(CC(=O)[C@H]2CCCN2)nc2cc(S)ccc12:

conformer	shape	ΔE (kcal/mol)
1	N4-C5-C6-C7 76°; C5-C6-C7-O8 20°; C6-C7-C9-C10 81°; C16-C17-S18-H33 -178°; hydrogen bond N13-H···O8 2.17 Å	0.00
2	N4-C5-C6-C7 -82°; C5-C6-C7-O8 -7°; C6-C7-C9-C10 65°; C16-C17-S18-H33 -1°; hydrogen bond N13-H···O8 2.24 Å	0.28
3	N4-C5-C6-C7 -88°; C5-C6-C7-O8 7°; C6-C7-C9-C10 69°; C16-C17-S18-H33 178°	0.49
4	N4-C5-C6-C7 -77°; C5-C6-C7-O8 -14°; C6-C7-C9-C10 63°; C16-C17-S18-H33 178°; hydrogen bond N13-H···O8 2.23 Å	0.59
5	N4-C5-C6-C7 33°; C5-C6-C7-O8 -126°; C6-C7-C9-C10 -116°; C16-C17-S18-H33 -1°	1.12

COC1(C(C)(C)C)CCCCC1:

conformer	shape	ΔE (kcal/mol)
1	C1-O2-C3-C4 71°; O2-C3-C4-C5 37°; O2 on C3 axial; C4 on C3 equatorial	0.00
2	C1-O2-C3-C4 93°; O2-C3-C4-C5 -56°; O2 on C3 axial; C4 on C3 equatorial	0.75
3	C1-O2-C3-C4 92°; O2-C3-C4-C5 62°; O2 on C3 axial; C4 on C3 equatorial	0.80
4	C1-O2-C3-C4 -167°; O2-C3-C4-C5 -49°	4.54
5	C1-O2-C3-C4 -99°; O2-C3-C4-C5 176°	4.88

C#C[C@H]1COC(=O)[C@@H]1Cl:

conformer	shape	ΔE (kcal/mol)
1	differs in other angles	0.00
2	differs in other angles	0.15

14
C#C[C@H]1COC(=O)[C@@H]1Cl conformer 1, 0.00 kcal/mol
C -1.8465 -1.9367 -0.3121
C -0.9282 -1.1828 -0.5095
C 0.1912 -0.2640 -0.7051
C -0.2686 1.2012 -0.7265
O -0.3500 1.5926 0.6509
C 0.4103 0.7851 1.4261
O 0.5127 0.9065 2.6066
C 1.0798 -0.2592 0.5359
Cl 2.7131 0.3366 0.1417
H -2.6559 -2.6041 -0.1473
H 0.7488 -0.5254 -1.6016
H -1.2503 1.3327 -1.1679
H 0.4642 1.8312 -1.2280
H 1.1794 -1.2137 1.0370

14
C#C[C@H]1COC(=O)[C@@H]1Cl conformer 2, 0.15 kcal/mol
C 0.1460 -2.7420 -0.8513
C -0.0584 -1.6816 -0.3184
C -0.2712 -0.3916 0.3171
C 0.9972 0.2012 0.9401
O 0.7526 1.6128 1.0174
C -0.1957 1.9838 0.1221
O -0.5566 3.1079 -0.0216
C -0.6622 0.7377 -0.6288
Cl -2.3720 0.7963 -1.0303
H 0.3109 -3.6801 -1.3209
H -1.0434 -0.4739 1.0840
H 1.1898 -0.1617 1.9440
H 1.8662 0.0210 0.3082
H -0.1033 0.6703 -1.5618

CC(C)N1CCC[C@H]1F:

conformer	shape	ΔE (kcal/mol)
1	C1-C2-N4-C5 61°	0.00
2	C1-C2-N4-C5 -47°	0.78
3	C1-C2-N4-C5 -170°	1.61
4	C1-C2-N4-C5 -158°	1.74
5	C1-C2-N4-C5 65°	1.86

FC(F)(F)c1ccc(/C=C\c2ccccc2)cc1:

conformer	shape	ΔE (kcal/mol)
1	F1-C2-C5-C6 26°; C7-C8-C9-C10 144°; C9-C10-C11-C12 140°	0.00
2	F1-C2-C5-C6 95°; C7-C8-C9-C10 41°; C9-C10-C11-C12 43°	0.04